Conformers of CP(C)[C@@H]1CCC[C@H]2SCO[C@H]2N1, computed (gas phase, atoms numbered as in the SMILES, hydrogens last, ±0.4 kJ/mol):

conformer: shape, relative energy (kJ/mol)
1: C1-P2-C4-C5 -156°, 0.00
2: C1-P2-C4-C5 81°, 0.74
3: C1-P2-C4-C5 -52°, 6.09
4: C1-P2-C4-C5 -162°, 9.04
5: C1-P2-C4-C5 -176°, 10.36